Calculated conformers of NC(=O)/C=C/[C@H]1C[C@@H]1c1ccc(Cl)cc1 (gas phase, atoms numbered as in the SMILES, hydrogens last, machine-learned potential, ±0.4 kJ/mol)

{"conformer": "1", "shape": "H16-N1-C2-O3 8°; N1-C2-C4-C5 179°; C4-C5-C6-C7 146°; C7-C8-C9-C10 -145°", "relative_energy_kj_per_mol": 0.00}
{"conformer": "2", "shape": "H16-N1-C2-O3 -156°; N1-C2-C4-C5 22°; C4-C5-C6-C7 149°; C7-C8-C9-C10 50°", "relative_energy_kj_per_mol": 7.56}
{"conformer": "3", "shape": "H16-N1-C2-O3 -169°; N1-C2-C4-C5 -176°; C4-C5-C6-C7 10°; C7-C8-C9-C10 -131°", "relative_energy_kj_per_mol": 7.60}
{"conformer": "4", "shape": "H16-N1-C2-O3 170°; N1-C2-C4-C5 179°; C4-C5-C6-C7 -83°; C7-C8-C9-C10 -132°", "relative_energy_kj_per_mol": 8.08}